**Heats of reaction (calculated, isolated molecules, 298.15 K, ±0.02 eV)**

reaction	type	reaction enthalpy (eV)	ΔG (eV)
CC(Br)(CBr)CCC(=O)O → C=C(C)CCC(=O)O + BrBr (bromine)	reverse of the addition of bromine to the C=C bond	1.296	0.767
CC(C)(Br)CCC=O → C=C(C)CCC=O + Br (hydrogen bromide)	reverse of the addition of hydrogen bromide to the C=C bond	0.839	0.344
CCCCC(C)C → C=C(C)CCCC + [H][H] (hydrogen)	reverse of the hydrogenation of the C=C bond	1.211	0.840
CC(C)(Br)CCCN → C=C(C)CCCN + Br (hydrogen bromide)	reverse of the addition of hydrogen bromide to the C=C bond	0.833	0.353
CC1(CCN)CC=CCC1 → C=C(C)CCN + C=CC=C (1,3-butadiene)	reverse of the Diels-Alder reaction with 1,3-butadiene	1.594	0.934
CC(C)CCP(C)C → C=C(C)CCP(C)C + [H][H] (hydrogen)	reverse of the hydrogenation of the C=C bond	1.218	0.838
N#CCCC1CC=CCC1 → C=CCCC#N + C=CC=C (1,3-butadiene)	reverse of the Diels-Alder reaction with 1,3-butadiene	1.739	1.090
C=CC (propene) + C=CCC (1-butene) → C=CCCC=C + C (methane)	reverse of the exchange of groups with methane	-0.105	-0.013
C=CC(Cl)CC=O + Cl (hydrogen chloride) → C=CCCC=O + ClCl (chlorine)	reverse of the chlorination of a saturated carbon	1.262	1.242
C=CC(Cl)CCC + Cl (hydrogen chloride) → C=CCCCC + ClCl (chlorine)	reverse of the chlorination of a saturated carbon	1.341	1.311
C=CCC (1-butene) + CCC(=O)OC → C=CCCCC(=O)OC + C (methane)	reverse of the exchange of groups with methane	-0.134	-0.017
CC(C)CCCCCO → C=CCCCC(C)C + O (water)	reverse of the addition of water to the C=C bond	0.347	-0.137